Bond strengths of CCc1cc2cccc(C(N)=O)c2[nH]1, computed (gas phase, 298.15 K, ±0.03 eV)

bond  radicals formed                                        bond dissociation enthalpy (eV)
C-C   methyl radical, [CH3] + [CH2]c1cc2cccc(C(N)=O)c2[nH]1  3.255
C-C   ethyl radical, [CH2]C + NC(=O)c1cccc2c[c][nH]c12       4.790
C-C   CCc1cc2ccc[c]c2[nH]1 + N[C]=O                          4.639
C-N   CCc1cc2cccc([C]=O)c2[nH]1 + amino radical, [NH2]       4.299
C-H   [CH2]Cc1cc2cccc(C(N)=O)c2[nH]1 + hydrogen atom, [H]    4.410
C-H   C[CH]c1cc2cccc(C(N)=O)c2[nH]1 + hydrogen atom, [H]     3.691
C-H   CCc1[c]c2cccc(C(N)=O)c2[nH]1 + hydrogen atom, [H]      5.197
C-H   CCc1cc2[c]ccc(C(N)=O)c2[nH]1 + hydrogen atom, [H]      4.897
C-H   CCc1cc2c[c]cc(C(N)=O)c2[nH]1 + hydrogen atom, [H]      4.908
C-H   CCc1cc2cc[c]c(C(N)=O)c2[nH]1 + hydrogen atom, [H]      4.819
N-H   CCc1cc2cccc(C([NH])=O)c2[nH]1 + hydrogen atom, [H]     4.807
N-H   CCC1=Cc2cccc(C(N)=O)c2[N]1 + hydrogen atom, [H]        3.979